**Computed bond lengths and angles (isolated molecules, atoms numbered as in the SMILES, hydrogens last)**

**C[C@H]1[C@H](S(N)(=O)=O)CNCCN1/C=N/[C@@H]1CS[C@H]2[C@H]1CNC[C@@H]2O**

bond: length (Å)
C1-C2: 1.521
C2-C3: 1.556
C3-S4: 1.787
S4-N5: 1.643
S4=O6: 1.432
S4=O7: 1.431
C3-C8: 1.529
C8-N9: 1.464
N9-C10: 1.465
C10-C11: 1.520
C11-N12: 1.455
N12-C13: 1.360
C13=N14: 1.280
N14-C15: 1.445
C15-C16: 1.534
C16-S17: 1.829
S17-C18: 1.824
C18-C19: 1.518
C19-C20: 1.521
C20-N21: 1.462
N21-C22: 1.458
C22-C23: 1.531
C23-O24: 1.416
N12-C2: 1.456
C19-C15: 1.521
C23-C18: 1.513

angle: value (degrees)
C1-C2-C3: 110.5
C1-C2-N12: 113.6
C3-C2-N12: 112.3
C2-C3-S4: 111.0
C2-C3-C8: 116.6
S4-C3-C8: 110.8
C3-S4-N5: 101.6
C3-S4-O6: 107.1
C3-S4-O7: 109.1
N5-S4-O6: 112.3
N5-S4-O7: 105.9
O6-S4-O7: 119.3
C3-C8-N9: 113.8
C8-N9-C10: 113.1

**C[C@H]1[C@H](S(N)(=O)=O)CNCCN1/C=N\[C@@H]1CS[C@H]2[C@@H]1CNC[C@@H]2O**

bond: length (Å)
C1-C2: 1.523
C2-C3: 1.545
C3-S4: 1.796
S4-N5: 1.647
S4=O6: 1.431
S4=O7: 1.431
C3-C8: 1.538
C8-N9: 1.455
N9-C10: 1.453
C10-C11: 1.529
C11-N12: 1.459
N12-C13: 1.395
C13=N14: 1.274
N14-C15: 1.450
C15-C16: 1.533
C16-S17: 1.819
S17-C18: 1.831
C18-C19: 1.530
C19-C20: 1.526
C20-N21: 1.462
N21-C22: 1.461
C22-C23: 1.519
C23-O24: 1.419
N12-C2: 1.469
C19-C15: 1.532
C23-C18: 1.530

angle: value (degrees)
C1-C2-C3: 114.0
C1-C2-N12: 109.5
C3-C2-N12: 113.1
C2-C3-S4: 111.6
C2-C3-C8: 113.6
S4-C3-C8: 107.8
C3-S4-N5: 104.2
C3-S4-O6: 107.5
C3-S4-O7: 108.2
N5-S4-O6: 106.5
N5-S4-O7: 108.1
O6-S4-O7: 121.1
C3-C8-N9: 109.7
C8-N9-C10: 115.8